# Bonds broken and formed (calculated, gas phase, 298.15 K, bond dissociation enthalpies in kJ/mol, ±2 kJ/mol)

C#CCC(=O)CCl + OO (hydrogen peroxide) → C#CO (hydroxyacetylene) + O=C(CO)CCl; broken C-C in C#CCC(=O)CCl 490.0, O-O in OO (hydrogen peroxide) 209.5; formed C-O in C#CO (hydroxyacetylene) 512.3, C-O in O=C(CO)CCl 372.1; ΔH 699.5 - 884.4 = -184.9 kJ/mol

C#CCC(=O)CN + F (hydrogen fluoride) → C#CCC(=O)F + CN (methylamine); broken C-C in C#CCC(=O)CN 327.5, F-H in F (hydrogen fluoride) 570.3; formed C-F in C#CCC(=O)F 505.0, C-H in CN (methylamine) 387.8; ΔH 897.8 - 892.8 = 5.0 kJ/mol

C#CCC(=O)COP(=O)(OC)OC + [H][H] (hydrogen) → C#CCC=O + COP(=O)(OC)OC (trimethyl phosphate); broken C-C in C#CCC(=O)COP(=O)(OC)OC 352.8, H-H in [H][H] (hydrogen) 435.4; formed C-H in C#CCC=O 377.6, C-H in COP(=O)(OC)OC (trimethyl phosphate) 417.6; ΔH 788.2 - 795.2 = -7.0 kJ/mol